Bond lengths and angles, computed (isolated molecules, atoms numbered as in the SMILES, hydrogens last)

C[S@@](=O)[C@H](C=O)CC(=O)O:

bond: length (Å)
C1-S2: 1.795
S2=O3: 1.480
S2-C4: 1.842
C4-C5: 1.508
C5=O6: 1.207
C4-C7: 1.510
C7-C8: 1.504
C8=O9: 1.203
C8-O10: 1.343

angle: value (degrees)
C1-S2-O3: 106.4
C1-S2-C4: 98.4
O3-S2-C4: 105.4
S2-C4-C5: 109.5
S2-C4-C7: 111.9
C5-C4-C7: 114.0
C4-C5-O6: 123.0
C4-C7-C8: 110.4
C7-C8-O9: 125.3
C7-C8-O10: 111.5
O9-C8-O10: 123.2

C[S@@](=O)[C@@H](C=O)CC(F)F:

bond: length (Å)
C1-S2: 1.798
S2=O3: 1.479
S2-C4: 1.839
C4-C5: 1.506
C5=O6: 1.210
C4-C7: 1.517
C7-C8: 1.508
C8-F9: 1.356
C8-F10: 1.362

angle: value (degrees)
C1-S2-O3: 106.7
C1-S2-C4: 98.1
O3-S2-C4: 106.3
S2-C4-C5: 109.2
S2-C4-C7: 111.5
C5-C4-C7: 114.1
C4-C5-O6: 122.6
C4-C7-C8: 111.8
C7-C8-F9: 109.2
C7-C8-F10: 109.8
F9-C8-F10: 107.1

C[S@@](=O)[C@H](C=O)CC1CC1:

bond: length (Å)
C1-S2: 1.795
S2=O3: 1.482
S2-C4: 1.832
C4-C5: 1.505
C5=O6: 1.208
C4-C7: 1.526
C7-C8: 1.505
C8-C9: 1.499
C9-C10: 1.504
C10-C8: 1.505

angle: value (degrees)
C1-S2-O3: 107.2
C1-S2-C4: 98.1
O3-S2-C4: 106.8
S2-C4-C5: 109.4
S2-C4-C7: 107.1
C5-C4-C7: 112.4
C4-C5-O6: 123.3
C4-C7-C8: 111.9
C7-C8-C9: 119.4
C7-C8-C10: 119.8
C9-C8-C10: 60.1
C8-C9-C10: 60.1
C9-C10-C8: 59.8

C[S@@](=O)C[C@@H](C=O)B(O)O:

bond: length (Å)
C1-S2: 1.793
S2=O3: 1.492
S2-C4: 1.843
C4-C5: 1.523
C5-C6: 1.505
C6=O7: 1.211
C5-B8: 1.596
B8-O9: 1.368
B8-O10: 1.350

angle: value (degrees)
C1-S2-O3: 107.0
C1-S2-C4: 97.9
O3-S2-C4: 104.7
S2-C4-C5: 108.1
C4-C5-C6: 112.3
C4-C5-B8: 113.9
C6-C5-B8: 111.2
C5-C6-O7: 123.5
C5-B8-O9: 116.7
C5-B8-O10: 123.0
O9-B8-O10: 119.8

C[S@@](=O)C[C@@H](C=O)C(N)=O:

bond: length (Å)
C1-S2: 1.791
S2=O3: 1.494
S2-C4: 1.809
C4-C5: 1.528
C5-C6: 1.516
C6=O7: 1.207
C5-C8: 1.525
C8-N9: 1.347
C8=O10: 1.219

angle: value (degrees)
C1-S2-O3: 106.0
C1-S2-C4: 97.4
O3-S2-C4: 106.2
S2-C4-C5: 112.5
C4-C5-C6: 111.9
C4-C5-C8: 111.9
C6-C5-C8: 110.4
C5-C6-O7: 123.0
C5-C8-N9: 114.0
C5-C8-O10: 121.4
N9-C8-O10: 124.6